Computed geometry and vibrations of CC(C)O[C@](F)(c1ccc2c(c1)CCC[C@@H](N)O2)c1cnccn1, C18H22FN3O2 (isolated molecules, Å, at the energy minimum)

46
CC(C)O[C@](F)(c1ccc2c(c1)CCC[C@@H](N)O2)c1cnccn1 C18H22FN3O2
H -2.1743 0.3458 5.3967
H 2.5143 -3.8858 -2.8165
H -1.4133 -0.8347 4.3157
N -4.6625 0.0333 -0.3743
C -0.1266 0.0878 0.2848
C 0.0571 -1.0194 -0.5380
H -0.5858 -1.8825 -0.4231
C 1.2171 -2.2269 -2.4241
H 0.4319 -2.9471 -2.1926
H 0.5276 2.0714 0.7549
O 2.8670 0.1221 -2.5841
C -3.5554 -0.3563 0.2611
C -3.7537 2.2322 -0.2937
C 1.8762 0.0776 -1.6356
H 4.6438 -2.7142 -2.8869
C -1.8758 1.0543 3.3893
C 3.7215 -2.1378 -2.9628
C 3.9874 -0.7744 -2.3560
H -2.8457 0.7125 3.0208
C -2.5531 0.5450 0.6160
H 2.3361 2.0486 -0.9696
F -1.4790 -1.2102 1.7241
C 1.6877 1.1951 -0.8305
H 1.0628 -1.9049 -3.4581
H -3.4648 -1.4058 0.4974
H 5.3181 0.7227 -2.5658
H 4.1188 -0.8496 -1.2729
C 0.6823 1.2074 0.1271
C 2.5789 -2.9146 -2.3231
H -3.8451 3.2854 -0.5245
H 2.8068 -3.1111 -1.2723
N -2.6483 1.8451 0.3389
C 1.0524 -1.0440 -1.5119
H 5.0693 -0.1375 -3.9294
H -0.9553 2.8799 4.0258
O -0.8951 0.8842 2.3449
H -5.6404 1.6675 -1.1702
C -1.4613 0.2181 4.5823
H -2.2306 3.0949 2.8185
C -4.7525 1.3331 -0.6509
N 5.1673 -0.2100 -2.9248
C -1.9364 2.5327 3.7021
H -0.4783 0.5355 4.9289
H -2.6508 2.7210 4.5029
C -1.2552 0.1017 1.2860
H 3.5146 -1.9881 -4.0269

Harmonic vibrations (cm^-1): 13, 30, 37, 47, 62, 67, 87, 92, 133, 180, 186, 199, 222, 233, 236, 254, 260, 292, 308, 317, 330, 348, 380, 389, 400, 409, 422, 434, 465, 472, 492, 513, 541, 562, 582, 610, 627, 660, 692, 748, 751, 782, 787, 820, 830, 854, 858, 872, 874, 895, 912, 936, 942, 949, 953, 967, 973, 978, 994, 1009, 1020, 1029, 1035, 1064, 1079, 1097, 1136, 1146, 1155, 1168, 1174, 1189, 1191, 1196, 1209, 1220, 1221, 1265, 1283, 1286, 1297, 1308, 1317, 1323, 1334, 1365, 1371, 1373, 1388, 1397, 1401, 1410, 1423, 1432, 1448, 1454, 1478, 1487, 1487, 1496, 1497, 1501, 1504, 1519, 1537, 1582, 1619, 1630, 1659, 1672, 3023, 3024, 3030, 3038, 3041, 3044, 3047, 3078, 3084, 3094, 3117, 3124, 3136, 3142, 3176, 3181, 3194, 3196, 3214, 3221, 3510, 3597
Zero-point energy: 10.380 eV
Entropy at 298.15 K (vibrations below 60 cm^-1 counted as 60): 643.3 J/(mol K)
Rotational constants (GHz): 0.433, 0.127, 0.118